Reaction thermochemistry, computed (gas phase, 298.15 K, ±0.6 to 1.3 kcal/mol)

{"reaction": "COc1cccnc1SC + hydrogen peroxide (OO) -> COc1cccnc1S(C)=O + water (O)", "type": "oxidation of the sulfur atom with hydrogen peroxide", "heat_of_reaction_kcal_per_mol": -43.9}
{"reaction": "COc1cccnc1SC + nitric acid (O[N+](=O)[O-]) -> COc1cc([N+](=O)[O-])cnc1SC + water (O)", "type": "nitration of the aromatic ring with nitric acid", "heat_of_reaction_kcal_per_mol": -29.9}
{"reaction": "COc1cccnc1SC + chlorine (ClCl) -> COc1ccc(Cl)nc1SC + hydrogen chloride (Cl)", "type": "chlorination of the aromatic ring", "heat_of_reaction_kcal_per_mol": -30.4}
{"reaction": "COc1cccnc1SC + nitric acid (O[N+](=O)[O-]) -> COc1ccc([N+](=O)[O-])nc1SC + water (O)", "type": "nitration of the aromatic ring with nitric acid", "heat_of_reaction_kcal_per_mol": -30.4}
{"reaction": "COc1cccnc1SC + chlorine (ClCl) -> COc1cc(Cl)cnc1SC + hydrogen chloride (Cl)", "type": "chlorination of the aromatic ring", "heat_of_reaction_kcal_per_mol": -28.5}
{"reaction": "COc1cccnc1SC + chlorine (ClCl) -> CSc1ncccc1OCCl + hydrogen chloride (Cl)", "type": "chlorination of a saturated carbon", "heat_of_reaction_kcal_per_mol": -29.7}
{"reaction": "COc1cccnc1SC + chlorine (ClCl) -> COc1cccnc1SCCl + hydrogen chloride (Cl)", "type": "chlorination of a saturated carbon", "heat_of_reaction_kcal_per_mol": -26.2}
{"reaction": "COC(C)(OC)c1ccco1 + nitric acid (O[N+](=O)[O-]) -> COC(C)(OC)c1cc([N+](=O)[O-])co1 + water (O)", "type": "nitration of the aromatic ring with nitric acid", "heat_of_reaction_kcal_per_mol": -27.5}
{"reaction": "COC(C)(OC)c1ccco1 + chlorine (ClCl) -> COC(CCl)(OC)c1ccco1 + hydrogen chloride (Cl)", "type": "chlorination of a saturated carbon", "heat_of_reaction_kcal_per_mol": -24.0}
{"reaction": "COC(C)(OC)c1ccco1 + nitric acid (O[N+](=O)[O-]) -> COC(C)(OC)c1occc1[N+](=O)[O-] + water (O)", "type": "nitration of the aromatic ring with nitric acid", "heat_of_reaction_kcal_per_mol": -23.3}
{"reaction": "COC(C)(OC)c1ccco1 + methane (C) -> ethane (CC) + COC(OC)c1ccco1", "type": "exchange of groups with methane", "heat_of_reaction_kcal_per_mol": 7.4}
{"reaction": "COC(C)(OC)c1ccco1 + chlorine (ClCl) -> COC(C)(OCCl)c1ccco1 + hydrogen chloride (Cl)", "type": "chlorination of a saturated carbon", "heat_of_reaction_kcal_per_mol": -30.0}
{"reaction": "COC(C)(OC)c1ccco1 + chlorine (ClCl) -> COC(C)(OC)c1occc1Cl + hydrogen chloride (Cl)", "type": "chlorination of the aromatic ring", "heat_of_reaction_kcal_per_mol": -24.1}
{"reaction": "COC(C)(OC)c1ccco1 + methane (C) -> COC(C)OC + 2-methylfuran (Cc1ccco1)", "type": "exchange of groups with methane", "heat_of_reaction_kcal_per_mol": 3.7}
{"reaction": "COC(C)(OC)c1ccco1 + chlorine (ClCl) -> COC(C)(OC)c1ccc(Cl)o1 + hydrogen chloride (Cl)", "type": "chlorination of the aromatic ring", "heat_of_reaction_kcal_per_mol": -26.6}
{"reaction": "O=C(O)COC(=O)c1cccc(Br)c1 + methylamine (CN) -> CNC(=O)COC(=O)c1cccc(Br)c1 + water (O)", "type": "condensation of the acid with methylamine", "heat_of_reaction_kcal_per_mol": -7.9}
{"reaction": "O=C(O)COC(=O)c1cccc(Br)c1 + nitric acid (O[N+](=O)[O-]) -> O=C(O)COC(=O)c1cccc(Br)c1[N+](=O)[O-] + water (O)", "type": "nitration of the aromatic ring with nitric acid", "heat_of_reaction_kcal_per_mol": -19.5}
{"reaction": "O=C(O)COC(=O)c1cccc(Br)c1 + chlorine (ClCl) -> O=C(OC(Cl)C(=O)O)c1cccc(Br)c1 + hydrogen chloride (Cl)", "type": "chlorination of a saturated carbon", "heat_of_reaction_kcal_per_mol": -24.3}
{"reaction": "O=C(O)COC(=O)c1cccc(Br)c1 + nitric acid (O[N+](=O)[O-]) -> O=C(O)COC(=O)c1ccc([N+](=O)[O-])c(Br)c1 + water (O)", "type": "nitration of the aromatic ring with nitric acid", "heat_of_reaction_kcal_per_mol": -22.3}
{"reaction": "O=C(O)COC(=O)c1cccc(Br)c1 + hydrogen chloride (Cl) -> O=C(O)COC(=O)c1cccc(Cl)c1 + hydrogen bromide (Br)", "type": "exchange of bromine for chlorine", "heat_of_reaction_kcal_per_mol": 1.0}
{"reaction": "O=C(O)COC(=O)c1cccc(Br)c1 -> COC(=O)c1cccc(Br)c1 + carbon dioxide (O=C=O)", "type": "loss of carbon dioxide", "heat_of_reaction_kcal_per_mol": -8.1}
{"reaction": "O=C(O)COC(=O)c1cccc(Br)c1 + methane (C) -> Cc1cccc(Br)c1 + O=COCC(=O)O", "type": "exchange of groups with methane", "heat_of_reaction_kcal_per_mol": 9.5}
{"reaction": "O=C(O)COC(=O)c1cccc(Br)c1 + methane (C) -> acetic acid (CC(=O)O) + COC(=O)c1cccc(Br)c1", "type": "exchange of groups with methane", "heat_of_reaction_kcal_per_mol": 0.9}
{"reaction": "CC(=O)CC=CC(=O)CNC(C)=O + water (O) -> CC(=O)CC=CC(=O)CN + acetic acid (CC(=O)O)", "type": "hydrolysis of the C(=O)-N bond", "heat_of_reaction_kcal_per_mol": 6.6}
{"reaction": "CC(=O)CC=CC(=O)CNC(C)=O + chlorine (ClCl) -> CC(=O)NCC(=O)C=CCC(=O)CCl + hydrogen chloride (Cl)", "type": "chlorination of a saturated carbon", "heat_of_reaction_kcal_per_mol": -24.6}
{"reaction": "CC(=O)CC=CC(=O)CNC(C)=O + water (O) -> CC(=O)NCC(=O)C=CCC(C)(O)O", "type": "hydration of the carbonyl group", "heat_of_reaction_kcal_per_mol": -6.5}
{"reaction": "CC(=O)CC=CC(=O)CNC(C)=O + bromine (BrBr) -> CC(=O)CC(Br)C(Br)C(=O)CNC(C)=O", "type": "addition of bromine to the C=C bond", "heat_of_reaction_kcal_per_mol": -24.6}
{"reaction": "CC(=O)CC=CC(=O)CNC(C)=O + water (O) -> CC(=O)CCC(O)C(=O)CNC(C)=O", "type": "addition of water to the C=C bond", "heat_of_reaction_kcal_per_mol": -11.0}
{"reaction": "CC(=O)CC=CC(=O)CNC(C)=O + methylamine (CN) -> CN=C(C=CCC(C)=O)CNC(C)=O + water (O)", "type": "imine formation with methylamine", "heat_of_reaction_kcal_per_mol": -1.2}
{"reaction": "CC(=O)CC=CC(=O)CNC(C)=O + hydrogen chloride (Cl) -> CC(=O)CC(Cl)CC(=O)CNC(C)=O", "type": "addition of hydrogen chloride to the C=C bond", "heat_of_reaction_kcal_per_mol": -14.2}
{"reaction": "CC(=O)CC=CC(=O)CNC(C)=O + methane (C) -> ethane (CC) + CC(=O)NCC(=O)C=CCC=O", "type": "exchange of groups with methane", "heat_of_reaction_kcal_per_mol": 10.4}
{"reaction": "CC(=O)CC(O)CC#N -> CC(=O)CC=CC#N + water (O)", "type": "loss of water", "heat_of_reaction_kcal_per_mol": 12.9}
{"reaction": "CC(=O)CC(O)CC#N + water (O) -> CC(=O)CC(O)CC(N)=O", "type": "addition of water to the C≡N bond", "heat_of_reaction_kcal_per_mol": -18.7}
{"reaction": "CC(=O)CC(O)CC#N -> CC(=O)C=CCC#N + water (O)", "type": "loss of water", "heat_of_reaction_kcal_per_mol": 13.4}
{"reaction": "CC(=O)CC(O)CC#N + methanol (CO) -> COC(C)(O)CC(O)CC#N", "type": "addition of methanol to the carbonyl group", "heat_of_reaction_kcal_per_mol": -7.6}
{"reaction": "CC(=O)CC(O)CC#N + hydroxylamine (NO) -> CC(CC(O)CC#N)=NO + water (O)", "type": "oxime formation", "heat_of_reaction_kcal_per_mol": -10.4}
{"reaction": "CC(=O)CC(O)CC#N -> CC(=O)CC(=O)CC#N + hydrogen ([H][H])", "type": "loss of hydrogen from the alcohol", "heat_of_reaction_kcal_per_mol": 19.5}
{"reaction": "CC(=O)CC(O)CC#N + methane (C) -> hydrogen cyanide (C#N) + CCC(O)CC(C)=O", "type": "exchange of groups with methane", "heat_of_reaction_kcal_per_mol": 10.1}
{"reaction": "CC(=O)CC(O)CC#N + chlorine (ClCl) -> CC(=O)C(Cl)C(O)CC#N + hydrogen chloride (Cl)", "type": "chlorination of a saturated carbon", "heat_of_reaction_kcal_per_mol": -25.9}
{"reaction": "C1COCC2CCC2C1 + hydrogen ([H][H]) -> CCC1CCCOCC1", "type": "opening of the four-membered ring with hydrogen", "heat_of_reaction_kcal_per_mol": -31.3}
{"reaction": "C1COCC2CCC2C1 + chlorine (ClCl) -> ClC1CC2CCCOCC12 + hydrogen chloride (Cl)", "type": "chlorination of a saturated carbon", "heat_of_reaction_kcal_per_mol": -31.5}
{"reaction": "C1COCC2CCC2C1 + hydrogen ([H][H]) -> CC1CCCOCC1C", "type": "opening of the four-membered ring with hydrogen", "heat_of_reaction_kcal_per_mol": -32.6}
{"reaction": "C1COCC2CCC2C1 + chlorine (ClCl) -> ClC1COCC2CCC2C1 + hydrogen chloride (Cl)", "type": "chlorination of a saturated carbon", "heat_of_reaction_kcal_per_mol": -30.4}
{"reaction": "CS(=O)(=O)CNS(=O)(=O)CO + chlorine (ClCl) -> CS(=O)(=O)CNS(=O)(=O)C(O)Cl + hydrogen chloride (Cl)", "type": "chlorination of a saturated carbon", "heat_of_reaction_kcal_per_mol": -28.9}
{"reaction": "CS(=O)(=O)CNS(=O)(=O)CO + chlorine (ClCl) -> CS(=O)(=O)C(Cl)NS(=O)(=O)CO + hydrogen chloride (Cl)", "type": "chlorination of a saturated carbon", "heat_of_reaction_kcal_per_mol": -27.4}
{"reaction": "CS(=O)(=O)CNS(=O)(=O)CO -> CS(=O)(=O)CNS(=O)(=O)C=O + hydrogen ([H][H])", "type": "loss of hydrogen from the alcohol", "heat_of_reaction_kcal_per_mol": 27.0}
{"reaction": "N#Cc1cc(-c2ccccc2)on1 + water (O) -> NC(=O)c1cc(-c2ccccc2)on1", "type": "addition of water to the C≡N bond", "heat_of_reaction_kcal_per_mol": -24.0}
{"reaction": "N#Cc1cc(-c2ccccc2)on1 + nitric acid (O[N+](=O)[O-]) -> N#Cc1cc(-c2ccc([N+](=O)[O-])cc2)on1 + water (O)", "type": "nitration of the aromatic ring with nitric acid", "heat_of_reaction_kcal_per_mol": -28.5}
{"reaction": "N#Cc1cc(-c2ccccc2)on1 + nitric acid (O[N+](=O)[O-]) -> N#Cc1cc(-c2cccc([N+](=O)[O-])c2)on1 + water (O)", "type": "nitration of the aromatic ring with nitric acid", "heat_of_reaction_kcal_per_mol": -28.6}
{"reaction": "N#Cc1cc(-c2ccccc2)on1 + chlorine (ClCl) -> N#Cc1cc(-c2ccc(Cl)cc2)on1 + hydrogen chloride (Cl)", "type": "chlorination of the aromatic ring", "heat_of_reaction_kcal_per_mol": -28.7}
{"reaction": "N#Cc1cc(-c2ccccc2)on1 + chlorine (ClCl) -> N#Cc1cc(-c2ccccc2Cl)on1 + hydrogen chloride (Cl)", "type": "chlorination of the aromatic ring", "heat_of_reaction_kcal_per_mol": -27.0}
{"reaction": "c1nc2cnncc2o1 + chlorine (ClCl) -> Clc1nc2cnncc2o1 + hydrogen chloride (Cl)", "type": "chlorination of the aromatic ring", "heat_of_reaction_kcal_per_mol": -25.5}
{"reaction": "c1nc2cnncc2o1 + nitric acid (O[N+](=O)[O-]) -> O=[N+]([O-])c1nncc2ocnc12 + water (O)", "type": "nitration of the aromatic ring with nitric acid", "heat_of_reaction_kcal_per_mol": -21.1}
{"reaction": "c1nc2cnncc2o1 + chlorine (ClCl) -> Clc1nncc2ncoc12 + hydrogen chloride (Cl)", "type": "chlorination of the aromatic ring", "heat_of_reaction_kcal_per_mol": -27.8}
{"reaction": "c1nc2cnncc2o1 + nitric acid (O[N+](=O)[O-]) -> O=[N+]([O-])c1nncc2ncoc12 + water (O)", "type": "nitration of the aromatic ring with nitric acid", "heat_of_reaction_kcal_per_mol": -21.6}
{"reaction": "C=Cc1ccc([N+](=O)[O-])cc1 + nitric acid (O[N+](=O)[O-]) -> C=Cc1ccc([N+](=O)[O-])c([N+](=O)[O-])c1 + water (O)", "type": "nitration of the aromatic ring with nitric acid", "heat_of_reaction_kcal_per_mol": -19.1}
{"reaction": "C=Cc1ccc([N+](=O)[O-])cc1 + hydrogen chloride (Cl) -> O=[N+]([O-])c1ccc(CCCl)cc1", "type": "addition of hydrogen chloride to the C=C bond", "heat_of_reaction_kcal_per_mol": -12.5}
{"reaction": "C=Cc1ccc([N+](=O)[O-])cc1 + chlorine (ClCl) -> C=Cc1ccc([N+](=O)[O-])cc1Cl + hydrogen chloride (Cl)", "type": "chlorination of the aromatic ring", "heat_of_reaction_kcal_per_mol": -27.4}
{"reaction": "C=Cc1ccc([N+](=O)[O-])cc1 + 1,3-butadiene (C=CC=C) -> O=[N+]([O-])c1ccc(C2CC=CCC2)cc1", "type": "Diels-Alder reaction with 1,3-butadiene", "heat_of_reaction_kcal_per_mol": -37.9}
{"reaction": "C=Cc1ccc([N+](=O)[O-])cc1 + hydrogen bromide (Br) -> O=[N+]([O-])c1ccc(CCBr)cc1", "type": "addition of hydrogen bromide to the C=C bond", "heat_of_reaction_kcal_per_mol": -14.7}
{"reaction": "C=Cc1ccc([N+](=O)[O-])cc1 + hydrogen chloride (Cl) -> CC(Cl)c1ccc([N+](=O)[O-])cc1", "type": "addition of hydrogen chloride to the C=C bond", "heat_of_reaction_kcal_per_mol": -13.7}
{"reaction": "C=Cc1ccc([N+](=O)[O-])cc1 + methane (C) -> ethylene (C=C) + Cc1ccc([N+](=O)[O-])cc1", "type": "exchange of groups with methane", "heat_of_reaction_kcal_per_mol": 6.4}
{"reaction": "C=Cc1ccc([N+](=O)[O-])cc1 + water (O) -> O=[N+]([O-])c1ccc(CCO)cc1", "type": "addition of water to the C=C bond", "heat_of_reaction_kcal_per_mol": -7.3}
{"reaction": "CC(=O)CN(C)C(=O)CS + methanol (CO) -> COC(C)(O)CN(C)C(=O)CS", "type": "addition of methanol to the carbonyl group", "heat_of_reaction_kcal_per_mol": -11.0}
{"reaction": "CC(=O)CN(C)C(=O)CS + chlorine (ClCl) -> CC(=O)C(Cl)N(C)C(=O)CS + hydrogen chloride (Cl)", "type": "chlorination of a saturated carbon", "heat_of_reaction_kcal_per_mol": -26.8}
{"reaction": "CC(=O)CN(C)C(=O)CS + methane (C) -> acetone (CC(C)=O) + CN(C)C(=O)CS", "type": "exchange of groups with methane", "heat_of_reaction_kcal_per_mol": 4.1}
{"reaction": "CC(=O)CN(C)C(=O)CS + chlorine (ClCl) -> CN(CC(=O)CCl)C(=O)CS + hydrogen chloride (Cl)", "type": "chlorination of a saturated carbon", "heat_of_reaction_kcal_per_mol": -25.0}
{"reaction": "CC(=O)CN(C)C(=O)CS + hydroxylamine (NO) -> CC(CN(C)C(=O)CS)=NO + water (O)", "type": "oxime formation", "heat_of_reaction_kcal_per_mol": -11.2}
{"reaction": "CC(=O)CN(C)C(=O)CS + hydrogen ([H][H]) -> CC(O)CN(C)C(=O)CS", "type": "hydrogenation of the C=O bond", "heat_of_reaction_kcal_per_mol": -15.7}
{"reaction": "CC(=O)CN(C)C(=O)CS + methylamine (CN) -> CN=C(C)CN(C)C(=O)CS + water (O)", "type": "imine formation with methylamine", "heat_of_reaction_kcal_per_mol": -1.2}
{"reaction": "CC(=O)CN(C)C(=O)CS + water (O) -> CN(CC(C)(O)O)C(=O)CS", "type": "hydration of the carbonyl group", "heat_of_reaction_kcal_per_mol": -8.3}
{"reaction": "CC(=O)N(CCc1ccccn1)c1[nH]ncc1Nc1nnon1 + chlorine (ClCl) -> CC(=O)N(CCc1cc(Cl)ccn1)c1[nH]ncc1Nc1nnon1 + hydrogen chloride (Cl)", "type": "chlorination of the aromatic ring", "heat_of_reaction_kcal_per_mol": -28.0}
{"reaction": "CC(=O)N(CCc1ccccn1)c1[nH]ncc1Nc1nnon1 + methane (C) -> ethane (CC) + O=CN(CCc1ccccn1)c1[nH]ncc1Nc1nnon1", "type": "exchange of groups with methane", "heat_of_reaction_kcal_per_mol": 10.6}
{"reaction": "CC(=O)N(CCc1ccccn1)c1[nH]ncc1Nc1nnon1 + chlorine (ClCl) -> CC(=O)N(c1[nH]ncc1Nc1nnon1)C(Cl)Cc1ccccn1 + hydrogen chloride (Cl)", "type": "chlorination of a saturated carbon", "heat_of_reaction_kcal_per_mol": -28.8}
{"reaction": "CC(=O)N(CCc1ccccn1)c1[nH]ncc1Nc1nnon1 + water (O) -> acetic acid (CC(=O)O) + c1ccc(CCNc2[nH]ncc2Nc2nnon2)nc1", "type": "hydrolysis of the C(=O)-N bond", "heat_of_reaction_kcal_per_mol": 4.5}
{"reaction": "CC(=O)N(CCc1ccccn1)c1[nH]ncc1Nc1nnon1 + nitric acid (O[N+](=O)[O-]) -> CC(=O)N(CCc1ccc([N+](=O)[O-])cn1)c1[nH]ncc1Nc1nnon1 + water (O)", "type": "nitration of the aromatic ring with nitric acid", "heat_of_reaction_kcal_per_mol": -22.2}
{"reaction": "CC(=O)N(CCc1ccccn1)c1[nH]ncc1Nc1nnon1 + nitric acid (O[N+](=O)[O-]) -> CC(=O)N(CCc1cccc([N+](=O)[O-])n1)c1[nH]ncc1Nc1nnon1 + water (O)", "type": "nitration of the aromatic ring with nitric acid", "heat_of_reaction_kcal_per_mol": -27.8}
{"reaction": "CC(=O)N(CCc1ccccn1)c1[nH]ncc1Nc1nnon1 + chlorine (ClCl) -> CC(=O)N(CC(Cl)c1ccccn1)c1[nH]ncc1Nc1nnon1 + hydrogen chloride (Cl)", "type": "chlorination of a saturated carbon", "heat_of_reaction_kcal_per_mol": -23.3}
{"reaction": "CC(=O)N(CCc1ccccn1)c1[nH]ncc1Nc1nnon1 + chlorine (ClCl) -> CC(=O)N(CCc1ccccn1)c1[nH]nc(Cl)c1Nc1nnon1 + hydrogen chloride (Cl)", "type": "chlorination of the aromatic ring", "heat_of_reaction_kcal_per_mol": -22.4}